Electron affinities of radicals (calculated, isolated molecules, 298.15 K, ±0.02 eV)

radical	anion	electron affinity (eV)
[O]C(=O)CC(=O)Cc1ccccc1	O=C([O-])CC(=O)Cc1ccccc1	3.963
O=C(O)[CH]C(=O)Cc1ccccc1	O=C(O)[CH-]C(=O)Cc1ccccc1	3.355
O=C(O)CC(=O)[CH]c1ccccc1	O=C(O)CC(=O)[CH-]c1ccccc1	3.048
[O]C(=O)CCC(=O)CBr	O=C([O-])CCC(=O)CBr	3.931
O=C(O)[CH]CC(=O)CBr	O=C(O)[CH-]CC(=O)CBr	2.440
O=C(O)C[CH]C(=O)CBr	O=C(O)C[CH-]C(=O)CBr	3.168
O=C(O)CCC(=O)[CH]Br	O=C(O)CCC(=O)[CH-]Br	3.146
[O]C(=O)CCC(=O)CCO	O=C([O-])CCC(=O)CCO	4.031
O=C(O)[CH]CC(=O)CCO	O=C(O)[CH-]CC(=O)CCO	2.299
O=C(O)C[CH]C(=O)CCO	O=C(O)C[CH-]C(=O)CCO	3.015
O=C(O)CCC(=O)[CH]CO	O=C(O)CCC(=O)[CH-]CO	2.331